# Calculated enthalpies of isomers (gas phase, 298.15 K)

## C12H25N3O2S (±0.3 kcal/mol)

isomer: ΔH relative to the lowest isomer listed (kcal/mol)
CC(C)[C@@]12CCCCN[C@@H]1[C@H](S(N)(=O)=O)NCC2: 0.0
CC(C)[C@@]12CCCCN[C@H]1[C@H](S(N)(=O)=O)NCC2: 4.4
CC(C)[C@@]12CCCCN[C@@H]1[C@@H](S(N)(=O)=O)NCC2: 6.3
CC(C)[C@@]12CCCCN[C@H]1[C@@H](S(N)(=O)=O)NCC2: 10.6

## C4H12N2Si (±0.17 kcal/mol)

CN(/C=C/[SiH3])CN: 0.0
CN(/C=C\[SiH3])CN: 4.0

## C11H10N2O5 (±0.8 kcal/mol)

N#C[C@@](O)(CC(=O)O)Cc1ccc([N+](=O)[O-])cc1: 0.0
COC(=O)C[C@@](O)(C#N)c1ccc([N+](=O)[O-])cc1: 12.4
COC(=O)[C@@](O)(C#N)Cc1ccc([N+](=O)[O-])cc1: 14.5

## C12H19NO3S (±0.7 kcal/mol)

COC(=O)[C@@]12CCCC[C@@]1(C=O)NCSCC2: 0.0
COc1cccc(S(=O)(=O)NCC(C)(C)C)c1: 5.2

## C15H19NO2S2 (±0.3 kcal/mol)

O=Cc1cccc(C[C@@H]2CCC[C@H]3CSCS[C@H]3O2)n1: 0.0
O=Cc1cccc(C[C@@H]2CCC[C@@H]3CSCS[C@H]3O2)n1: 0.7
O=Cc1cccc(C[C@@H]2CCC[C@@H]3CSCS[C@@H]3O2)n1: 1.7
O=Cc1cccc(C[C@@H]2CCC[C@H]3CSCS[C@@H]3O2)n1: 2.6

## C14H12N6 (±0.3 kcal/mol)

C=Cc1c(/N=N/c2nnn[nH]2)ccc2c(C)cccc12: 0.0
C=Cc1c(/N=N\c2nnn[nH]2)ccc2c(C)cccc12: 12.0

## C12H12O3 (±0.7 kcal/mol)

CC(=O)/C=C/c1cccc(OC(C)=O)c1: 0.0
COC(=O)C/C=C/c1cccc(C=O)c1: 6.9

## C8H17NO (±0.2 kcal/mol)

NC[C@@H]1CC[C@H](CCO)C1: 0.0
NC[C@@H]1CC[C@@H](CCO)C1: 1.2